## Electron affinities of radicals (calculated, gas phase, 298.15 K, from a machine-learned potential, ±2 kJ/mol)

radical: anion, electron affinity (kJ/mol)
N#C[C]1CC(F)OC1=O: N#C[C-]1CC(F)OC1=O, 303
CP(C)C1[CH]C(=O)OC1: CP(C)C1[CH-]C(=O)OC1, 194